Calculated electron affinities of radicals (gas phase, 298.15 K, from a machine-learned potential, ±1.9 kJ/mol):

| radical | anion | electron affinity (kJ/mol) |
| --- | --- | --- |
| [NH]C1CN(Br)CCO1 | [NH-]C1CN(Br)CCO1 | 160.8 |
| [O]Cc1ccc(S)nn1 | [O-]Cc1ccc(S)nn1 | 243.2 |
| NC[CH]C(=O)C[N+](=O)[O-] | NC[CH-]C(=O)C[N+](=O)[O-] | 252.8 |
| [C]#CCC(C)OC | [C-]#CCC(C)OC | 288.9 |
| CCCB([O])O | CCCB([O-])O | 290.0 |
| OCc1ccc([S])nn1 | OCc1ccc([S-])nn1 | 296.4 |
| [C]#CCOC=O | [C-]#CCOC=O | 336.1 |